Calculated enthalpies of isomers (isolated molecules, 298.15 K)

**C16H28N3OPS (±1.3 kJ/mol)**

isomer	ΔH relative to the lowest isomer listed (kJ/mol)
C[C@H](Oc1nnc2c(n1)CC[C@@H](SCP(C)C)C2)C(C)(C)C	0
C[C@H](Oc1nnc2c(n1)CC[C@H](SCP(C)C)C2)C(C)(C)C	4

**C12H17ClO2 (±1 kJ/mol)**

isomer	ΔH relative to the lowest isomer listed (kJ/mol)
CC(C)C[C@H](O)[C@@H](O)c1ccc(Cl)cc1	0
CC(C)C[C@H](O)[C@H](O)c1ccc(Cl)cc1	4

**C9H11BN4O4 (±1.2 kJ/mol)**

isomer	ΔH relative to the lowest isomer listed (kJ/mol)
OB(O)O[C@H](c1nn[nH]n1)[C@H](O)c1ccccc1	0
OB(O)O[C@H](c1nn[nH]n1)[C@@H](O)c1ccccc1	2

**C8H13ClN4S (±1 kJ/mol)**

isomer	ΔH relative to the lowest isomer listed (kJ/mol)
Cc1nnn([C@H](CCl)[C@@H]2CCSC2)n1	0
Cc1nnn([C@H](CCl)[C@H]2CCSC2)n1	3

**C5H8OS (±0.7 kJ/mol)**

isomer	ΔH relative to the lowest isomer listed (kJ/mol)
CSC/C=C/C=O	0
CSC/C=C\C=O	11

**C9H10BNO5 (±3 kJ/mol)**

isomer	ΔH relative to the lowest isomer listed (kJ/mol)
O=C[C@H](Cc1ccc([N+](=O)[O-])cc1)B(O)O	0
O=[N+]([O-])c1ccc([C@H](O)/C=C/B(O)O)cc1	45
O=[N+]([O-])c1ccc(CO/C=C\B(O)O)cc1	61